Enthalpies of homolysis (calculated, isolated molecules, 298.15 K, machine-learned potential, ±0.02 eV)

N#CC1CC(=O)N(F)C1

bond	radicals formed	enthalpy of homolysis (eV)
C-C	[C]#N + O=C1C[CH]CN1F	5.025
C-H	N#CC1[CH]N(F)C(=O)C1 + hydrogen atom, [H]	4.201
C-H	N#CC1[CH]C(=O)N(F)C1 + hydrogen atom, [H]	4.199
C-H	N#C[C]1CC(=O)N(F)C1 + hydrogen atom, [H]	3.945
F-N	N#CC1C[N]C(=O)C1 + fluorine atom, [F]	3.001

N#CC1CC(=O)N(N)C1

bond	radicals formed	enthalpy of homolysis (eV)
C-C	[C]#N + NN1C[CH]CC1=O	5.058
C-H	N#CC1[CH]C(=O)N(N)C1 + hydrogen atom, [H]	4.210
C-H	N#CC1[CH]N(N)C(=O)C1 + hydrogen atom, [H]	4.086
C-H	N#C[C]1CC(=O)N(N)C1 + hydrogen atom, [H]	3.907
N-H	N#CC1CC(=O)N([NH])C1 + hydrogen atom, [H]	3.621
N-N	N#CC1C[N]C(=O)C1 + amino radical, [NH2]	3.313

N#CC1CC(=O)N([N+](=O)[O-])C1

bond	radicals formed	enthalpy of homolysis (eV)
C-C	[C]#N + O=C1C[CH]CN1[N+](=O)[O-]	4.981
C-H	N#CC1[CH]N([N+](=O)[O-])C(=O)C1 + hydrogen atom, [H]	4.208
C-H	N#CC1[CH]C(=O)N([N+](=O)[O-])C1 + hydrogen atom, [H]	4.202
C-H	N#C[C]1CC(=O)N([N+](=O)[O-])C1 + hydrogen atom, [H]	3.930
N-N	N#CC1C[N]C(=O)C1 + O=[N+][O-]	1.943

N#CC1CC(=O)N(c2ccccc2)C1

bond	radicals formed	enthalpy of homolysis (eV)
C-C	[C]#N + O=C1C[CH]CN1c1ccccc1	5.044
C-H	N#CC1CC(=O)N(c2cc[c]cc2)C1 + hydrogen atom, [H]	4.923
C-H	N#CC1CC(=O)N(c2c[c]ccc2)C1 + hydrogen atom, [H]	4.890
C-H	N#CC1CC(=O)N(c2[c]cccc2)C1 + hydrogen atom, [H]	4.863
C-N	N#CC1C[N]C(=O)C1 + phenyl radical, [c]1ccccc1	4.727
C-H	N#CC1[CH]C(=O)N(c2ccccc2)C1 + hydrogen atom, [H]	4.195
C-H	N#CC1[CH]N(c2ccccc2)C(=O)C1 + hydrogen atom, [H]	4.078
C-H	N#C[C]1CC(=O)N(c2ccccc2)C1 + hydrogen atom, [H]	3.903

N#CC1CNC(=O)C1

bond	radicals formed	enthalpy of homolysis (eV)
C-C	[C]#N + O=C1C[CH]CN1	5.047
N-H	N#CC1C[N]C(=O)C1 + hydrogen atom, [H]	4.711
C-H	N#CC1[CH]C(=O)NC1 + hydrogen atom, [H]	4.237
C-H	N#CC1[CH]NC(=O)C1 + hydrogen atom, [H]	4.076
C-H	N#C[C]1CNC(=O)C1 + hydrogen atom, [H]	3.894

N#CN1CC(Br)CC1=O

bond	radicals formed	enthalpy of homolysis (eV)
C-N	[C]#N + O=C1CC(Br)C[N]1	5.007
C-H	N#CN1C[C](Br)CC1=O + hydrogen atom, [H]	4.211
C-H	N#CN1CC(Br)[CH]C1=O + hydrogen atom, [H]	4.074
C-H	N#CN1[CH]C(Br)CC1=O + hydrogen atom, [H]	3.999
C-Br	N#CN1C[CH]CC1=O + bromine atom, [Br]	2.903

N#CN1CC(C(F)(F)F)CC1=O

bond	radicals formed	enthalpy of homolysis (eV)
C-F	N#CN1CC([C](F)F)CC1=O + fluorine atom, [F]	5.524
C-N	[C]#N + O=C1CC(C(F)(F)F)C[N]1	4.991
C-H	N#CN1C[C](C(F)(F)F)CC1=O + hydrogen atom, [H]	4.325
C-C	N#CN1C[CH]CC1=O + F[C](F)F	4.179
C-H	N#CN1CC(C(F)(F)F)[CH]C1=O + hydrogen atom, [H]	4.178
C-H	N#CN1[CH]C(C(F)(F)F)CC1=O + hydrogen atom, [H]	4.147

N#CN1CC(C(N)=O)CC1=O

bond	radicals formed	enthalpy of homolysis (eV)
C-N	[C]#N + NC(=O)C1C[N]C(=O)C1	5.005
N-H	N#CN1CC(C([NH])=O)CC1=O + hydrogen atom, [H]	4.915
C-N	N#CN1CC([C]=O)CC1=O + amino radical, [NH2]	4.378
C-H	N#CN1[CH]C(C(N)=O)CC1=O + hydrogen atom, [H]	4.155
C-H	N#CN1CC(C(N)=O)[CH]C1=O + hydrogen atom, [H]	4.153
C-H	N#CN1C[C](C(N)=O)CC1=O + hydrogen atom, [H]	3.997
C-C	N#CN1C[CH]CC1=O + N[C]=O	3.663